## Calculated geometry and vibrations (gas phase, Å, at the energy minimum)

### CP(C)[C@@H]1C[C@@H]1NS(=O)(=O)[C@]12CCC[C@H]1CCC2, C13H24NO2PS

Vibrational wavenumbers, cm⁻¹: 14, 25, 40, 59, 80, 102, 139, 149, 168, 192, 197, 200, 212, 218, 252, 278, 287, 303, 325, 334, 385, 411, 424, 450, 483, 537, 542, 574, 589, 621, 642, 669, 701, 732, 734, 824, 830, 836, 844, 856, 859, 878, 898, 908, 910, 929, 937, 943, 958, 969, 983, 985, 1012, 1023, 1034, 1056, 1065, 1066, 1086, 1106, 1123, 1161, 1166, 1177, 1178, 1212, 1221, 1247, 1249, 1267, 1281, 1298, 1308, 1317, 1322, 1332, 1332, 1339, 1342, 1348, 1358, 1363, 1368, 1384, 1462, 1465, 1469, 1477, 1480, 1484, 1492, 1492, 1496, 1498, 1508, 1516, 3025, 3026, 3029, 3037, 3041, 3045, 3057, 3065, 3079, 3097, 3102, 3106, 3107, 3113, 3117, 3118, 3121, 3126, 3127, 3131, 3138, 3190, 3236, 3498
Zero-point energy: 9.865 eV
Entropy at 298.15 K (vibrations below 60 cm^-1 counted as 60): 591.0 J/(mol K)
Rotational constants (GHz): 0.653, 0.207, 0.190

42
CP(C)[C@@H]1C[C@@H]1NS(=O)(=O)[C@]12CCC[C@H]1CCC2 C13H24NO2PS
H -0.2314 1.2297 -1.8006
S 1.0873 -0.9527 -0.8929
H -3.6242 -0.3463 3.4699
H -0.2801 -1.1056 0.8402
H -2.4253 -2.9931 -1.7123
C 1.8253 1.4014 0.3756
H 5.0761 1.0109 -0.5361
O 0.8043 -1.4220 -2.2151
H 3.3458 1.4740 -2.1990
C 4.0525 0.7214 -0.3036
C 3.1750 0.6135 -1.5473
C -3.7528 -3.1273 2.1801
H 1.5279 0.7245 1.1758
H -0.1190 2.3276 0.5756
H -3.6926 -1.3636 -0.2930
H 3.6165 1.7731 1.5800
H 3.4919 2.7559 0.1244
H 1.2160 3.4331 0.9163
C -3.5077 -0.3380 2.3867
H 1.8435 3.4364 -1.4816
H -2.9769 0.5722 2.1098
C 3.3115 1.7582 0.5347
H -4.7211 -2.8969 1.7341
C 1.7259 0.7047 -1.0202
H -3.3828 -4.0636 1.7653
C -1.5570 -1.1756 -0.7802
H -1.8005 -0.5672 -1.6379
C 0.8996 2.9571 -1.2118
O 1.9520 -1.6948 -0.0230
H 0.0939 3.6274 -1.5060
H 3.3490 -0.2845 -2.1384
C -1.9391 -2.6171 -0.8254
P -2.5296 -1.7993 1.8647
C -2.7105 -1.6556 0.0630
H 1.0846 1.5653 -2.9236
H -4.4959 -0.3288 1.9243
C 0.7985 1.5831 -1.8739
H -1.2641 -3.3066 -0.3366
N -0.3530 -0.7489 -0.1072
C 0.8919 2.6118 0.2772
H 4.0721 -0.2374 0.2136
H -3.8776 -3.2561 3.2546

### CP(C)[C@@H]1C[C@H]1NS(=O)(=O)[C@]12CCC[C@H]1CCC2, C13H24NO2PS

Vibrational wavenumbers, cm⁻¹: 27, 32, 41, 72, 95, 103, 118, 167, 176, 188, 190, 207, 212, 240, 249, 271, 291, 323, 326, 333, 379, 398, 402, 422, 449, 521, 534, 573, 581, 591, 627, 686, 716, 728, 730, 804, 823, 834, 838, 848, 866, 898, 901, 909, 928, 931, 937, 942, 963, 966, 986, 992, 1013, 1020, 1036, 1068, 1069, 1086, 1096, 1104, 1128, 1161, 1166, 1181, 1186, 1213, 1220, 1239, 1250, 1267, 1282, 1290, 1303, 1317, 1324, 1332, 1334, 1340, 1350, 1357, 1364, 1369, 1372, 1415, 1427, 1460, 1465, 1476, 1477, 1486, 1487, 1488, 1492, 1498, 1509, 1515, 3027, 3027, 3032, 3035, 3042, 3048, 3057, 3065, 3084, 3093, 3099, 3103, 3106, 3115, 3115, 3119, 3121, 3126, 3132, 3141, 3146, 3157, 3237, 3592
Zero-point energy: 9.870 eV
Entropy at 298.15 K (vibrations below 60 cm^-1 counted as 60): 588.5 J/(mol K)
Rotational constants (GHz): 0.685, 0.226, 0.198

42
CP(C)[C@@H]1C[C@H]1NS(=O)(=O)[C@]12CCC[C@H]1CCC2 C13H24NO2PS
O 0.6950 -0.9407 -1.2807
H -0.1053 -2.3180 1.6597
H 3.0215 0.3219 -0.5723
C 0.8909 2.6776 0.4237
C -4.3330 -1.4143 -2.6104
H 3.6836 -0.8080 1.9773
H -0.3943 1.0689 -0.1833
C -2.2580 -1.6300 -0.7800
H 1.3695 -0.7703 2.7828
C 2.5965 0.9997 0.1671
C 0.1960 1.3420 0.6915
N -0.3041 -1.8781 0.7742
H -1.4316 0.9664 -2.1998
O 2.0941 -2.1060 0.4181
H 0.2244 3.4107 -0.0274
H -3.6799 -2.1611 0.8583
H -0.4642 1.3604 1.5585
H -4.9879 -2.0597 -2.0265
P -3.3455 -0.3554 -1.4806
H -1.9008 -0.4600 1.0673
H -2.4241 -3.4416 0.4863
H 3.4461 2.2235 1.7351
H 1.4123 0.9819 2.9282
H 1.6747 2.0496 -1.4795
C 3.6140 1.2377 1.2919
H 4.6385 1.2119 0.9242
H 1.2673 3.1020 1.3574
H 2.8189 3.0447 -0.5731
H -1.7046 -0.3796 -3.3105
C -1.6334 -1.3819 0.5664
S 1.0235 -1.2180 0.0836
H -2.7597 1.0519 -3.3608
C 1.7857 0.1368 2.3444
C 1.3579 0.3489 0.8796
C 3.3117 0.1556 2.3234
H 3.7420 0.3635 3.3019
H -4.9563 -0.7822 -3.2424
C -2.7190 -2.4048 0.4285
C -2.1978 0.3838 -2.7081
C 2.0531 2.2745 -0.4811
H -3.6959 -2.0319 -3.2447
H -1.6215 -2.1723 -1.4685